Isomers (calculated, isolated molecules, 298.15 K):

**C4H10BFO4 (±1.9 kJ/mol)**

isomer: enthalpy above the lowest of these (kJ/mol)
- COC(F)(CB(O)O)OC: 0
- CO[C@](O)(CCF)B(O)O: 30

**C4H8N2O5 (±2 kJ/mol)**

- NCCOC(=O)[C@H](O)[N+](=O)[O-]: 9
- COCOC(=O)[C@H](N)[N+](=O)[O-]: 31
- N[C@H](C(=O)OCCO)[N+](=O)[O-]: 0

**C15H16N4O3S (±1.4 kJ/mol)**

- C=C[C@H]1C[C@@]1(C(N)=O)N(C#Cc1scnc1C)C(=O)C/C=N\O: 0
- C=C[C@H]1C[C@]1(C(N)=O)N(C#Cc1scnc1C)C(=O)C/C=N/O: 3
- C=C[C@H]1C[C@]1(C(N)=O)N(C#Cc1scnc1C)C(=O)C/C=N\O: 6
- C=C[C@H]1C[C@@]1(C(N)=O)N(C#Cc1scnc1C)C(=O)C/C=N/O: 13

**C8H10N6S (±1 kJ/mol)**

- C[C@H](c1nncs1)[C@H](N)c1cnnnc1: 0
- C[C@H](c1nncs1)[C@@H](N)c1cnnnc1: 0

**C10H14O (±0.9 kJ/mol)**

- C#CC/C=C/[C@H]1C[C@H]1COC: 0
- C#CC/C=C\[C@H]1C[C@@H]1COC: 2
- C#CC/C=C\[C@H]1C[C@H]1COC: 2
- C#CC/C=C/[C@H]1C[C@@H]1COC: 0

**C4H8O4S (±0.8 kJ/mol)**

- CS(=O)(=O)/C=C\COO: 1
- CS(=O)(=O)/C=C/COO: 0